Isomers (calculated, isolated molecules, 298.15 K)

C10H10FNO2 (±1 kJ/mol):

isomer: ΔH relative to the lowest isomer listed (kJ/mol)
- O=C(/C=C/CF)OCc1ccncc1: 0
- O=C(/C=C\CF)OCc1ccncc1: 3

C6H9F2NO2 (±2 kJ/mol):

- O=CN(CC(F)F)C[C@H]1CO1: 167
- NC(=O)[C@H](CC=O)CC(F)F: 0
- C/N=C(\COC(C)=O)C(F)F: 97
- CC(=O)NC[C@H](C=O)C(F)F: 28
- C/N=C(\CC(=O)OC)C(F)F: 98
- CC(=O)CC[C@H](N=O)C(F)F: 268

C10H17F3N4O6S (±1.4 kJ/mol):

- N[C@H]1CN[C@H](C(=O)OCS(=O)(=O)N[C@@H]2CC[C@H](OC(F)(F)F)N2)O1: 0
- N[C@H]1CN[C@H](C(=O)OCS(=O)(=O)N[C@@H]2CC[C@@H](OC(F)(F)F)N2)O1: 4
- N[C@H]1CN[C@H](C(=O)OCS(=O)(=O)N[C@H]2CC[C@H](OC(F)(F)F)N2)O1: 12
- N[C@H]1CN[C@H](C(=O)OCS(=O)(=O)N[C@H]2CC[C@@H](OC(F)(F)F)N2)O1: 2

C9H7N5O3 (±3 kJ/mol):

- O=C(O)c1[nH]c(/N=C/c2cncnn2)cc1O: 0
- O=C(Cc1cn[nH]c1)c1cnnc(C(=O)O)n1: 42
- O=C(Nc1ccnnc1)c1cc([N+](=O)[O-])c[nH]1: 227
- CC(=O)c1nnc2nnc(C(=O)O)c(C)c2n1: 80
- O=C(Nc1cc[nH]c1)c1cc([N+](=O)[O-])cnn1: 251